Computed vibrations (isolated molecules, harmonic)

C#Cc1nc([N+](=O)[O-])co1, C5H2N2O3

Harmonic vibrations (cm^-1): 63, 116, 120, 232, 236, 398, 426, 487, 567, 604, 655, 660, 700, 731, 765, 830, 834, 954, 1010, 1153, 1196, 1281, 1353, 1410, 1574, 1590, 1622, 2195, 3320, 3459
Zero-point energy: 182.7 kJ/mol
Entropy at 298.15 K (vibrations below 60 cm^-1 counted as 60): 377.0 J/(mol K)
Rotational constants (GHz): 4.317, 0.801, 0.676

C=Cc1coc(C(=O)O)n1, C6H5NO3

Harmonic vibrations (cm^-1): 71, 126, 128, 150, 237, 298, 401, 475, 531, 591, 631, 643, 679, 738, 756, 799, 805, 949, 980, 1005, 1009, 1051, 1137, 1183, 1234, 1323, 1332, 1346, 1430, 1451, 1583, 1590, 1701, 1858, 3164, 3182, 3262, 3299, 3705
Zero-point energy: 280.1 kJ/mol
Entropy at 298.15 K (vibrations below 60 cm^-1 counted as 60): 384.0 J/(mol K)
Rotational constants (GHz): 3.152, 0.870, 0.682

C=Cc1coc(C=O)n1, C6H5NO2

Harmonic vibrations (cm^-1): 88, 123, 143, 236, 239, 318, 476, 490, 593, 680, 698, 745, 782, 808, 950, 970, 1000, 1005, 1010, 1050, 1153, 1228, 1324, 1339, 1378, 1384, 1445, 1579, 1586, 1700, 1764, 3005, 3162, 3180, 3261, 3294
Zero-point energy: 264.3 kJ/mol
Entropy at 298.15 K (vibrations below 60 cm^-1 counted as 60): 366.3 J/(mol K)
Rotational constants (GHz): 5.128, 0.983, 0.825